**Bonds broken and formed, calculated (isolated molecules, 298.15 K, bond dissociation enthalpies in kcal/mol, from a machine-learned potential, ±0.6 kcal/mol)**

CCC(CO)OP(=O)(O)O + Cl -> O=P(O)(O)OC(CO)CCl + C: ΔH 6.3 kcal/mol
  broken: C-C in CCC(CO)OP(=O)(O)O 91.3, Cl-H in Cl 103.0
  formed: C-Cl in O=P(O)(O)OC(CO)CCl 83.3, C-H in C 104.7

O=C(C[N+](=O)[O-])N=Cc1ccc([N+](=O)[O-])cc1 + F -> O=C(F)C[N+](=O)[O-] + N=Cc1ccc([N+](=O)[O-])cc1: ΔH 5.7 kcal/mol
  broken: C-N in O=C(C[N+](=O)[O-])N=Cc1ccc([N+](=O)[O-])cc1 79.9, F-H in F 136.3
  formed: C-F in O=C(F)C[N+](=O)[O-] 118.2, N-H in N=Cc1ccc([N+](=O)[O-])cc1 92.3